# Calculated electron affinities of radicals (isolated molecules, 298.15 K, ±3 kJ/mol)

| radical | anion | electron affinity (kJ/mol) |
| --- | --- | --- |
| [CH2]C(=O)Nc1cccc(C(=O)NCC(C)C)c1 | [CH2-]C(=O)Nc1cccc(C(=O)NCC(C)C)c1 | 211.8 |
| CC(=O)[N]c1cccc(C(=O)NCC(C)C)c1 | CC(=O)[N-]c1cccc(C(=O)NCC(C)C)c1 | 287.6 |
| CC(=O)Nc1cccc(C(=O)[N]CC(C)C)c1 | CC(=O)Nc1cccc(C(=O)[N-]CC(C)C)c1 | 294.5 |